# Conformers (computed, gas phase, atoms numbered as in the SMILES, hydrogens last, machine-learned potential, ±0.4 kJ/mol)

## CC(C)(C)c1ccccc1[C@@H](O)c1nnsn1

| conformer | shape | energy above the lowest (kJ/mol) |
| --- | --- | --- |
| 1 | C1-C2-C5-C6 -116°; C9-C10-C11-O12 -73°; C10-C11-O12-H32 64°; C10-C11-C13-N14 82° | 0.00 |
| 2 | C1-C2-C5-C6 -115°; C9-C10-C11-O12 -74°; C10-C11-O12-H32 68°; C10-C11-C13-N14 -92° | 0.05 |
| 3 | C1-C2-C5-C6 -116°; C9-C10-C11-O12 -64°; C10-C11-O12-H32 127°; C10-C11-C13-N14 63°; hydrogen bond O12-H···N17 2.13 Å | 2.36 |
| 4 | C1-C2-C5-C6 111°; C9-C10-C11-O12 -39°; C10-C11-O12-H32 -176°; C10-C11-C13-N14 -31° | 10.28 |
| 5 | C1-C2-C5-C6 -32°; C9-C10-C11-O12 -113°; C10-C11-O12-H32 75°; C10-C11-C13-N14 84° | 11.02 |

## O=C(N[C@@H]1OCCC[C@@H]1/N=N/c1ccc(F)cn1)c1nnns1

| conformer | shape | energy above the lowest (kJ/mol) |
| --- | --- | --- |
| 1 | O1-C2-N3-C4 7°; C2-N3-C4-O5 -84°; C8-C9-N10-N11 117°; N10-N11-C12-C13 -11°; O1-C2-C19-N20 -176°; N3 on C4 axial; N10 on C9 equatorial | 0.00 |
| 2 | O1-C2-N3-C4 5°; C2-N3-C4-O5 -157°; C8-C9-N10-N11 115°; N10-N11-C12-C13 -24°; O1-C2-C19-N20 -177°; N3 on C4 equatorial; N10 on C9 axial | 0.22 |
| 3 | O1-C2-N3-C4 2°; C2-N3-C4-O5 -152°; C8-C9-N10-N11 104°; N10-N11-C12-C13 -25°; O1-C2-C19-N20 -176°; N3 on C4 equatorial; N10 on C9 axial | 0.31 |
| 4 | O1-C2-N3-C4 17°; C2-N3-C4-O5 -126°; C8-C9-N10-N11 149°; N10-N11-C12-C13 146°; O1-C2-C19-N20 180°; N3 on C4 axial; N10 on C9 equatorial | 3.70 |
| 5 | O1-C2-N3-C4 6°; C2-N3-C4-O5 -83°; C8-C9-N10-N11 122°; N10-N11-C12-C13 156°; O1-C2-C19-N20 179°; N3 on C4 axial; N10 on C9 equatorial | 3.70 |

## O=C(N[C@@H]1OCCC[C@H]1/N=N/c1ccc(F)cn1)c1nnns1

| conformer | shape | energy above the lowest (kJ/mol) |
| --- | --- | --- |
| 1 | O1-C2-N3-C4 10°; C2-N3-C4-O5 -131°; C8-C9-N10-N11 50°; N10-N11-C12-C13 147°; O1-C2-C19-N20 178°; N3 on C4 equatorial; N10 on C9 equatorial | 0.00 |
| 2 | O1-C2-N3-C4 -4°; C2-N3-C4-O5 -87°; C8-C9-N10-N11 -121°; N10-N11-C12-C13 19°; O1-C2-C19-N20 177°; N3 on C4 axial; N10 on C9 axial | 0.26 |
| 3 | O1-C2-N3-C4 5°; C2-N3-C4-O5 71°; C8-C9-N10-N11 -106°; N10-N11-C12-C13 154°; O1-C2-C19-N20 -177°; N3 on C4 equatorial; N10 on C9 equatorial | 0.86 |
| 4 | O1-C2-N3-C4 -7°; C2-N3-C4-O5 -155°; C8-C9-N10-N11 -96°; N10-N11-C12-C13 21°; O1-C2-C19-N20 179°; N3 on C4 axial; N10 on C9 axial | 3.94 |
| 5 | O1-C2-N3-C4 -9°; C2-N3-C4-O5 -155°; C8-C9-N10-N11 -99°; N10-N11-C12-C13 -1°; O1-C2-C19-N20 179°; N3 on C4 axial; N10 on C9 axial | 4.55 |

## O=C(O)CC(=O)CCF

| conformer | shape | energy above the lowest (kJ/mol) |
| --- | --- | --- |
| 1 | O1-C2-O3-H10 0°; O1-C2-C4-C5 -2°; C2-C4-C5-O6 -118°; C4-C5-C7-C8 106°; C5-C7-C8-F9 -63° | 0.00 |
| 2 | O1-C2-O3-H10 0°; O1-C2-C4-C5 14°; C2-C4-C5-O6 119°; C4-C5-C7-C8 -32°; C5-C7-C8-F9 -56° | 0.34 |
| 3 | O1-C2-O3-H10 0°; O1-C2-C4-C5 7°; C2-C4-C5-O6 104°; C4-C5-C7-C8 174°; C5-C7-C8-F9 178° | 0.64 |
| 4 | O1-C2-O3-H10 -180°; O1-C2-C4-C5 180°; C2-C4-C5-O6 0°; C4-C5-C7-C8 180°; C5-C7-C8-F9 -180°; hydrogen bond O3-H···O6 1.74 Å | 3.25 |